**Isomers of C11H9N3O (calculated, isolated molecules, 298.15 K, ±0.7 kcal/mol)**

isomer	ΔH relative to the lowest isomer listed (kcal/mol)
CC(=O)Nc1ccc2c(C#N)c[nH]c2c1	0.0
CC(=O)Nc1c[nH]c2cc(C#N)ccc12	2.5
C#Cc1ccc2nc(NC(C)=O)[nH]c2c1	23.8
COc1cc(-c2ccc(C#N)cc2)n[nH]1	37.3
COc1ccc(-c2cc(C#N)n[nH]2)cc1	38.7